Bond dissociation enthalpy by substituent (calculated, gas phase, 298.15 K, ±1.8 kJ/mol)

substituent        molecule         product                     bond dissociation enthalpy (kJ/mol)
4-aminophenyl      Nc1ccc(CCF)cc1   [CH2]c1ccc(N)cc1 + [CH2]F   331.3
4-methoxyphenyl    COc1ccc(CCF)cc1  [CH2]c1ccc(OC)cc1 + [CH2]F  333.2
4-methylphenyl     Cc1ccc(CCF)cc1   [CH2]c1ccc(C)cc1 + [CH2]F   334.0
dimethylphosphino  CP(C)CCF         [CH2]P(C)C + [CH2]F         361.2
carboxy            O=C(O)CCF        [CH2]C(=O)O + [CH2]F        366.6
methoxy            COCCF            [CH2]OC + [CH2]F            367.3
dihydroxyboryl     OB(O)CCF         [CH2]B(O)O + [CH2]F         373.4
trimethylsilyl     C[Si](C)(C)CCF   [CH2][Si](C)(C)C + [CH2]F   376.0
acetoxy            CC(=O)OCCF       [CH2]OC(C)=O + [CH2]F       379.7
cyclobutyl         FCCC1CCC1        [CH2]F + [CH2]C1CCC1        381.4
hydroxymethyl      OCCCF            [CH2]CO + [CH2]F            387.8
H                  CCF              [CH3] + [CH2]F              388.2